## Proton affinities of CNC(=O)OCCN, computed (isolated molecules, 298.15 K, ±1.9 kJ/mol)

{"ion_formed": "CNC(=O)OCC[NH3+]", "atom": "N", "proton_affinity_kj_per_mol": 968.1}